Calculated conformers (isolated molecules, atoms numbered as in the SMILES, hydrogens last, ±0.4 kJ/mol):

O=C(O)/C=C/Cc1ccco1

| conformer | shape | energy above the lowest (kJ/mol) |
| --- | --- | --- |
| 1 | O1-C2-O3-H12 0°; O1-C2-C4-C5 0°; C4-C5-C6-C7 -3°; C5-C6-C7-C8 103° | 0.00 |
| 2 | O1-C2-O3-H12 0°; O1-C2-C4-C5 0°; C4-C5-C6-C7 -117°; C5-C6-C7-C8 15° | 1.30 |
| 3 | O1-C2-O3-H12 0°; O1-C2-C4-C5 -179°; C4-C5-C6-C7 3°; C5-C6-C7-C8 -103° | 1.61 |
| 4 | O1-C2-O3-H12 0°; O1-C2-C4-C5 180°; C4-C5-C6-C7 -119°; C5-C6-C7-C8 18° | 2.44 |
| 5 | O1-C2-O3-H12 0°; O1-C2-C4-C5 180°; C4-C5-C6-C7 126°; C5-C6-C7-C8 -112° | 3.15 |

19
O=C(O)/C=C/Cc1ccco1 conformer 1, 0.00 kJ/mol
O 2.0799 -2.8813 1.6032
C 2.0344 -2.0924 0.6926
O 3.0037 -2.0125 -0.2444
C 0.9616 -1.1119 0.4398
C -0.0872 -1.0504 1.2602
C -1.2455 -0.1080 1.1140
C -1.1288 0.8472 -0.0152
C -1.6868 0.9046 -1.2504
C -1.1238 2.0530 -1.8973
C -0.2680 2.6013 -1.0035
O -0.2557 1.8812 0.1514
H 3.6590 -2.6796 -0.0056
H 1.0669 -0.4645 -0.4190
H -0.1141 -1.7334 2.1019
H -1.3679 0.4418 2.0504
H -2.1592 -0.6911 0.9837
H -2.4082 0.2145 -1.6507
H -1.3323 2.4182 -2.8866
H 0.3720 3.4632 -1.0247

19
O=C(O)/C=C/Cc1ccco1 conformer 2, 1.30 kJ/mol
O -3.1514 -1.6406 0.9244
C -3.1699 -0.7290 0.1371
O -4.2101 -0.5065 -0.6945
C -2.1027 0.2716 -0.0613
C -0.9882 0.2202 0.6690
C 0.1445 1.1837 0.5321
C 1.3913 0.4924 0.0999
C 1.6425 -0.7280 -0.4361
C 3.0586 -0.7868 -0.6551
C 3.5513 0.4008 -0.2350
O 2.5494 1.1970 0.2324
H -4.8575 -1.1969 -0.5043
H -2.2648 1.0305 -0.8138
H -0.8884 -0.5753 1.3989
H -0.1139 1.9736 -0.1755
H 0.3331 1.6638 1.4956
H 0.9117 -1.4879 -0.6494
H 3.6254 -1.6024 -1.0665
H 4.5391 0.8199 -0.1977

19
O=C(O)/C=C/Cc1ccco1 conformer 3, 1.61 kJ/mol
O -2.6522 -1.8889 1.8118
C -2.0708 -0.8433 1.9635
O -2.3419 -0.0145 2.9971
C -1.0167 -0.3471 1.0645
C -0.3758 0.8068 1.2597
C 0.7104 1.3459 0.3738
C 0.9954 0.5259 -0.8291
C 1.9827 -0.3465 -1.1518
C 1.6625 -0.8591 -2.4514
C 0.5058 -0.2570 -2.8140
O 0.0813 0.5919 -1.8385
H -3.0410 -0.4486 3.5000
H -0.7976 -0.9930 0.2263
H -0.6421 1.4136 2.1161
H 1.6277 1.4388 0.9583
H 0.4403 2.3604 0.0701
H 2.8299 -0.5959 -0.5377
H 2.2176 -1.5746 -3.0307
H -0.1156 -0.3150 -3.6878

19
O=C(O)/C=C/Cc1ccco1 conformer 4, 2.44 kJ/mol
O 1.1148 -3.8638 -1.7625
C 0.8512 -3.1235 -0.8479
O 1.3913 -3.2741 0.3814
C -0.0737 -1.9826 -0.9541
C -0.3633 -1.1683 0.0629
C -1.3056 -0.0136 -0.0445
C -0.6186 1.2765 0.2427
C 0.6842 1.6530 0.2788
C 0.6895 3.0519 0.5948
C -0.6084 3.4106 0.7247
O -1.4245 2.3402 0.5157
H 1.9679 -4.0448 0.3192
H -0.5105 -1.8514 -1.9342
H 0.1076 -1.3348 1.0238
H -2.1163 -0.1376 0.6778
H -1.7605 0.0120 -1.0364
H 1.5322 1.0165 0.0981
H 1.5426 3.6963 0.7072
H -1.1001 4.3375 0.9524

O=C(O)/C=C\Cc1ccco1

| conformer | shape | energy above the lowest (kJ/mol) |
| --- | --- | --- |
| 1 | O1-C2-O3-H12 0°; O1-C2-C4-C5 3°; C4-C5-C6-C7 131°; C5-C6-C7-C8 -114° | 0.00 |
| 2 | O1-C2-O3-H12 0°; O1-C2-C4-C5 6°; C4-C5-C6-C7 -102°; C5-C6-C7-C8 103° | 0.32 |
| 3 | O1-C2-O3-H12 0°; O1-C2-C4-C5 2°; C4-C5-C6-C7 171°; C5-C6-C7-C8 -116° | 0.81 |
| 4 | O1-C2-O3-H12 0°; O1-C2-C4-C5 -7°; C4-C5-C6-C7 -158°; C5-C6-C7-C8 -114° | 1.51 |
| 5 | O1-C2-O3-H12 0°; O1-C2-C4-C5 -6°; C4-C5-C6-C7 -120°; C5-C6-C7-C8 23° | 2.17 |

19
O=C(O)/C=C\Cc1ccco1 conformer 1, 0.00 kJ/mol
O 0.2061 -0.7785 2.9544
C -0.8156 -0.1389 2.8885
O -1.7665 -0.2134 3.8455
C -1.2254 0.8004 1.8276
C -0.5298 1.0549 0.7133
C 0.7830 0.4624 0.2931
C 0.7291 -0.0248 -1.1109
C 0.8095 -1.2571 -1.6705
C 0.6719 -1.0697 -3.0853
C 0.5146 0.2610 -3.2721
O 0.5456 0.9190 -2.0794
H -1.4361 -0.8411 4.5004
H -2.1689 1.2989 1.9942
H -0.9570 1.7683 0.0177
H 1.5491 1.2395 0.3692
H 1.0702 -0.3517 0.9492
H 0.9509 -2.1815 -1.1393
H 0.6907 -1.8221 -3.8528
H 0.3785 0.8746 -4.1427

19
O=C(O)/C=C\Cc1ccco1 conformer 2, 0.32 kJ/mol
O -2.4398 0.8525 0.0189
C -2.3533 0.5079 -1.1354
O -3.1767 0.9954 -2.0891
C -1.3888 -0.4425 -1.7196
C -0.5077 -1.1644 -1.0169
C -0.3174 -1.1657 0.4734
C 0.8692 -0.3515 0.8556
C 1.0068 0.8922 1.3780
C 2.4165 1.1340 1.4749
C 3.0216 0.0205 0.9994
O 2.0949 -0.9001 0.6128
H -3.7705 1.6094 -1.6395
H -1.4216 -0.5315 -2.7954
H 0.1637 -1.8039 -1.5781
H -0.1657 -2.1926 0.8093
H -1.1878 -0.7528 0.9713
H 0.1995 1.5485 1.6502
H 2.9082 2.0129 1.8516
H 4.0488 -0.2685 0.8785

19
O=C(O)/C=C\Cc1ccco1 conformer 3, 0.81 kJ/mol
O 2.5392 -1.8435 0.5338
C 1.7584 -2.6368 0.0653
O 2.1032 -3.9154 -0.2009
C 0.3532 -2.3790 -0.2844
C -0.2260 -1.1796 -0.1558
C 0.4255 0.0813 0.3435
C -0.4347 1.2752 0.1494
C -0.3138 2.4015 -0.5956
C -1.4987 3.1740 -0.3607
C -2.2472 2.4535 0.5058
O -1.6169 1.2902 0.8303
H 3.0290 -4.0014 0.0583
H -0.2106 -3.2195 -0.6601
H -1.2705 -1.0997 -0.4321
H 1.3779 0.2394 -0.1582
H 0.6700 -0.0367 1.4015
H 0.5168 2.6501 -1.2320
H -1.7536 4.1308 -0.7792
H -3.2013 2.6155 0.9710

19
O=C(O)/C=C\Cc1ccco1 conformer 4, 1.51 kJ/mol
O 0.3237 1.4424 -2.8416
C 1.2119 0.6245 -2.8423
O 2.2054 0.6421 -3.7578
C 1.3785 -0.4979 -1.9046
C 0.6157 -0.6840 -0.8212
C -0.5231 0.1787 -0.3528
C -0.7913 0.0075 1.0975
C -1.8323 -0.4989 1.8044
C -1.4707 -0.4004 3.1884
C -0.2372 0.1555 3.2117
O 0.1967 0.4114 1.9469
H 2.0256 1.3961 -4.3327
H 2.1767 -1.1891 -2.1302
H 0.8329 -1.5506 -0.2074
H -0.3279 1.2222 -0.5936
H -1.4280 -0.0916 -0.9003
H -2.7441 -0.8917 1.3907
H -2.0500 -0.7016 4.0424
H 0.4374 0.4253 4.0023